Bonds broken and formed (calculated, gas phase, 298.15 K, bond dissociation enthalpies in kJ/mol, ±3 kJ/mol)

CC(=O)NC(N)C(=O)NCCc1ccccc1 + Cl → ClNCCc1ccccc1 + CC(=O)NC(N)C=O
Broken: N-C in CC(=O)NC(N)C(=O)NCCc1ccccc1 438.2, Cl-H in Cl 431.1
Formed: N-Cl in ClNCCc1ccccc1 255.5, C-H in CC(=O)NC(N)C=O 381.4
ΔH = 869.3 - 636.9 = 232.4 kJ/mol